Calculated heats of reaction (isolated molecules, 298.15 K, ±3 kJ/mol)

reaction	type	ΔH (kJ/mol)
C=C(C)COC=CCF + C -> C=C(C)COC=CC + CF	exchange of groups with methane	24.5
C=C(C)COC=CCF + [H][H] -> CC(C)COC=CCF	hydrogenation of the C=C bond	-124.9
C=C(C)COC=CCF + Br -> C=C(C)COCC(Br)CF	addition of hydrogen bromide to the C=C bond	-56.2
C=C(C)COC=CCF + [H][H] -> C=C(C)COCCCF	hydrogenation of the C=C bond	-110.7
C=C(C)COC=CCF + BrBr -> CC(Br)(CBr)COC=CCF	addition of bromine to the C=C bond	-119.0
C=C(C)COC=CCF + Br -> C=C(C)COC(Br)CCF	addition of hydrogen bromide to the C=C bond	-79.4
C=C(C)COC=CCF + ClCl -> C=C(CCl)COC=CCF + Cl	chlorination of a saturated carbon	-114.1
C=C(C)COC=CCF + O -> C=C(C)COCC(O)CF	addition of water to the C=C bond	-34.2
C=C(C)COC=Cc1ccccc1 + BrBr -> C=C(C)COC(Br)C(Br)c1ccccc1	addition of bromine to the C=C bond	-112.6
C=C(C)COC=Cc1ccccc1 + O -> CC(C)(O)COC=Cc1ccccc1	addition of water to the C=C bond	-61.3
C=C(C)COC=Cc1ccccc1 + [H][H] -> CC(C)COC=Cc1ccccc1	hydrogenation of the C=C bond	-122.8
C=C(C)COC=Cc1ccccc1 + C=CC=C -> CC1(COC=Cc2ccccc2)CC=CCC1	Diels-Alder reaction with 1,3-butadiene	-164.6
C=C(C)COC=Cc1ccccc1 + O[N+](=O)[O-] -> C=C(C)COC=Cc1cccc([N+](=O)[O-])c1 + O	nitration of the aromatic ring with nitric acid	-128.0
C=C(C)COC=Cc1ccccc1 + ClCl -> C=C(C)COC=Cc1cccc(Cl)c1 + Cl	chlorination of the aromatic ring	-122.6
C=C(C)COC=Cc1ccccc1 + Cl -> CC(C)(Cl)COC=Cc1ccccc1	addition of hydrogen chloride to the C=C bond	-75.5
C=C(C)COC=Cc1ccccc1 + C=CC=C -> C=C(C)COC1CC=CCC1c1ccccc1	Diels-Alder reaction with 1,3-butadiene	-154.4
C=C(C=O)COC=CBr + Cl -> C=C(C=O)COCC(Cl)Br	addition of hydrogen chloride to the C=C bond	-44.6
C=C(C=O)COC=CBr + C -> C=C(C)COC=CBr + C=O	exchange of groups with methane	49.6
C=C(C=O)COC=CBr + Cl -> CC(Cl)(C=O)COC=CBr	addition of hydrogen chloride to the C=C bond	-49.6
C=C(C=O)COC=CBr + [H][H] -> CC(C=O)COC=CBr	hydrogenation of the C=C bond	-111.8
C=C(C=O)COC=CBr + C=CC=C -> C=C(C=O)COC1CC=CCC1Br	Diels-Alder reaction with 1,3-butadiene	-176.7
C=C(C=O)COC=CBr + CO -> C=C(COC=CBr)C(O)OC	addition of methanol to the carbonyl group	-40.0
C=C(C=O)COC=CBr + NO -> C=C(C=NO)COC=CBr + O	oxime formation	-47.9
C=C(C=O)COC=CBr + O -> C=C(C=O)COCC(O)Br	addition of water to the C=C bond	-52.3
C=C(CC#N)COC=Cc1ccc([N+](=O)[O-])cc1 + C -> C=CCOC=Cc1ccc([N+](=O)[O-])cc1 + CCC#N	exchange of groups with methane	20.1
C=C(CC#N)COC=Cc1ccc([N+](=O)[O-])cc1 + C=CC=C -> N#CCC1(COC=Cc2ccc([N+](=O)[O-])cc2)CC=CCC1	Diels-Alder reaction with 1,3-butadiene	-176.8
C=C(CC#N)COC=Cc1ccc([N+](=O)[O-])cc1 + O[N+](=O)[O-] -> C=C(CC#N)COC=Cc1ccc([N+](=O)[O-])cc1[N+](=O)[O-] + O	nitration of the aromatic ring with nitric acid	-102.5
C=C(CC#N)COC=Cc1ccc([N+](=O)[O-])cc1 + BrBr -> N#CCC(Br)(CBr)COC=Cc1ccc([N+](=O)[O-])cc1	addition of bromine to the C=C bond	-111.6
C=C(CC#N)COC=Cc1ccc([N+](=O)[O-])cc1 + ClCl -> C=C(COC=Cc1ccc([N+](=O)[O-])cc1)C(Cl)C#N + Cl	chlorination of a saturated carbon	-94.8
C=C(CC#N)COC=Cc1ccc([N+](=O)[O-])cc1 + Br -> C=C(CC#N)COCC(Br)c1ccc([N+](=O)[O-])cc1	addition of hydrogen bromide to the C=C bond	-44.5
C=C(CC#N)COC=Cc1ccc([N+](=O)[O-])cc1 + 3 [H][H] -> C=C(CC#N)COC=Cc1ccc(N)cc1 + 2 O	reduction of the nitro group with hydrogen	-452.7
C=C(CC#N)COC=Cc1ccc([N+](=O)[O-])cc1 + O -> C=C(COC=Cc1ccc([N+](=O)[O-])cc1)CC(N)=O	addition of water to the C≡N bond	-73.4
C=C(CC)COC=CC(C)(C)C + [H][H] -> C=C(CC)COCCC(C)(C)C	hydrogenation of the C=C bond	-107.5
C=C(CC)COC=CC(C)(C)C + BrBr -> CCC(Br)(CBr)COC=CC(C)(C)C	addition of bromine to the C=C bond	-126.8
C=C(CC)COC=CC(C)(C)C + BrBr -> C=C(CC)COC(Br)C(Br)C(C)(C)C	addition of bromine to the C=C bond	-113.5
C=C(CC)COC=CC(C)(C)C + O -> C=C(CC)COC(O)CC(C)(C)C	addition of water to the C=C bond	-60.6
C=C(CC)COC=CC(C)(C)C + ClCl -> C=C(CC)COC=CC(C)(C)CCl + Cl	chlorination of a saturated carbon	-121.0
C=C(CC)COC=CC(C)(C)C + Cl -> CCC(CCl)COC=CC(C)(C)C	addition of hydrogen chloride to the C=C bond	-57.9
C=C(CC)COC=CC(C)(C)C + Br -> C=C(CC)COC(Br)CC(C)(C)C	addition of hydrogen bromide to the C=C bond	-73.9
C=C(CC)COC=CC(C)(C)C + ClCl -> C=C(CCCl)COC=CC(C)(C)C + Cl	chlorination of a saturated carbon	-122.2